Enthalpies of homolysis of C=NC(=O)CC(F)F, calculated (isolated molecules, 298.15 K, ±0.5 kcal/mol)

bond: radicals formed, enthalpy of homolysis (kcal/mol)
C-F: C=NC(=O)C[CH]F + [F], 120.9
C-H: C=NC(=O)C[C](F)F + [H], 102.8
C-H: [CH]=NC(=O)CC(F)F + [H], 99.0
C-H: C=NC(=O)[CH]C(F)F + [H], 97.0
C-C: [CH2]C(=O)N=C + F[CH]F, 89.2
C-N: C=[N] + O=[C]CC(F)F, 75.3
C-C: C=N[C]=O + [CH2]C(F)F, 71.2